Bond lengths and angles (calculated, isolated molecules, atoms numbered as in the SMILES, hydrogens last):

CC#C[C@@H]1CCC=C1C(F)(F)F

bond: length (Å)
- C1-C2: 1.460
- C2#C3: 1.206
- C3-C4: 1.466
- C4-C5: 1.549
- C5-C6: 1.537
- C6-C7: 1.502
- C7=C8: 1.331
- C8-C9: 1.487
- C9-F10: 1.343
- C9-F11: 1.337
- C9-F12: 1.338
- C8-C4: 1.518
- C1-H13: 1.088
- C1-H14: 1.088
- C1-H15: 1.088
- C4-H16: 1.091
- C5-H17: 1.090
- C5-H18: 1.087
- C6-H19: 1.093
- C6-H20: 1.089
- C7-H21: 1.080

angle: value (degrees)
- C1-C2-C3: 178.9
- C2-C3-C4: 179.2
- C3-C4-C5: 112.8
- C3-C4-C8: 111.7
- C5-C4-C8: 101.2
- C4-C5-C6: 105.4
- C5-C6-C7: 102.8
- C6-C7-C8: 111.3
- C7-C8-C9: 125.3
- C7-C8-C4: 112.3
- C9-C8-C4: 122.3
- C8-C9-F10: 111.1
- C8-C9-F11: 112.1
- C8-C9-F12: 112.2

CC(=O)C1=CCC[C@@H]1[S@@](C)=O

bond: length (Å)
- C1-C2: 1.507
- C2=O3: 1.219
- C2-C4: 1.475
- C4=C5: 1.343
- C5-C6: 1.499
- C6-C7: 1.540
- C7-C8: 1.541
- C8-S9: 1.836
- S9-C10: 1.791
- S9=O11: 1.486
- C8-C4: 1.501
- C1-H12: 1.089
- C1-H13: 1.085
- C1-H14: 1.090
- C5-H15: 1.081
- C6-H16: 1.090
- C6-H17: 1.090
- C7-H18: 1.089
- C7-H19: 1.090
- C8-H20: 1.090
- C10-H21: 1.087
- C10-H22: 1.087
- C10-H23: 1.087

angle: value (degrees)
- C1-C2-O3: 121.4
- C1-C2-C4: 118.2
- O3-C2-C4: 120.4
- C2-C4-C5: 126.1
- C2-C4-C8: 123.2
- C5-C4-C8: 110.6
- C4-C5-C6: 112.3
- C5-C6-C7: 102.6
- C6-C7-C8: 104.8
- C7-C8-S9: 105.8
- C7-C8-C4: 102.9
- S9-C8-C4: 113.4
- C8-S9-C10: 100.2
- C8-S9-O11: 106.8